## Computed conformers (gas phase, atoms numbered as in the SMILES, hydrogens last, ±0.1 kcal/mol)

### CSCC(=O)/C=C\CCl

conformer	shape	ΔE (kcal/mol)
1	C1-S2-C3-C4 -66°; S2-C3-C4-O5 100°; C3-C4-C6-C7 -167°; C6-C7-C8-Cl9 153°	0.00
2	C1-S2-C3-C4 66°; S2-C3-C4-O5 -100°; C3-C4-C6-C7 163°; C6-C7-C8-Cl9 -141°	0.00
3	C1-S2-C3-C4 -64°; S2-C3-C4-O5 109°; C3-C4-C6-C7 169°; C6-C7-C8-Cl9 -154°	0.28
4	C1-S2-C3-C4 -64°; S2-C3-C4-O5 110°; C3-C4-C6-C7 168°; C6-C7-C8-Cl9 -146°	0.30

### CSCC(=O)/C=C\c1ccc(C(F)(F)F)cc1

conformer	shape	ΔE (kcal/mol)
1	C1-S2-C3-C4 -70°; S2-C3-C4-O5 93°; C3-C4-C6-C7 -56°; C6-C7-C8-C9 -39°; C10-C11-C12-F13 -33°	0.00
2	C1-S2-C3-C4 65°; S2-C3-C4-O5 -99°; C3-C4-C6-C7 158°; C6-C7-C8-C9 -161°; C10-C11-C12-F13 -23°	0.22
3	C1-S2-C3-C4 -65°; S2-C3-C4-O5 102°; C3-C4-C6-C7 -177°; C6-C7-C8-C9 -148°; C10-C11-C12-F13 -88°	0.52
4	C1-S2-C3-C4 69°; S2-C3-C4-O5 -100°; C3-C4-C6-C7 -164°; C6-C7-C8-C9 -141°; C10-C11-C12-F13 164°	0.77
5	C1-S2-C3-C4 70°; S2-C3-C4-O5 -94°; C3-C4-C6-C7 11°; C6-C7-C8-C9 -86°; C10-C11-C12-F13 34°	0.90

### CSCC(=O)/C=C/c1ccc(C)cc1

conformer	shape	ΔE (kcal/mol)
1	C1-S2-C3-C4 -62°; S2-C3-C4-O5 108°; C3-C4-C6-C7 -178°; C6-C7-C8-C9 9°	0.00
2	C1-S2-C3-C4 -64°; S2-C3-C4-O5 106°; C3-C4-C6-C7 -176°; C6-C7-C8-C9 -171°	0.01
3	C1-S2-C3-C4 -63°; S2-C3-C4-O5 108°; C3-C4-C6-C7 -177°; C6-C7-C8-C9 7°	0.03
4	C1-S2-C3-C4 64°; S2-C3-C4-O5 -97°; C3-C4-C6-C7 -3°; C6-C7-C8-C9 179°	0.64
5	C1-S2-C3-C4 64°; S2-C3-C4-O5 -98°; C3-C4-C6-C7 -4°; C6-C7-C8-C9 -6°	0.70